Tautomers (computed, gas phase, 298.15 K, from a machine-learned potential, ±2 kJ/mol)

tautomer A: tautomer B; ΔH (A to B) (kJ/mol); ΔG (A to B) (kJ/mol); B at equilibrium (%)
NCc1ccc2c(C=O)c[nH]c2c1: NCc1ccc2c(c1)N=CC2=CO; 67; 66; <1
NCc1ccc2c(C=O)c[nH]c2c1: NCc1ccc2c(c1)N=CC2C=O; 72; 69; <1
NCc1ccc2c(S)c[nH]c2c1: NCc1ccc2c(c1)=NCC=2S; 100; 98; <1
NCc1ccc2c(S)c[nH]c2c1: NCc1ccc2c(c1)NCC2=S; 34; 36; <1
NCc1ccc2c([N+](=O)[O-])c[nH]c2c1: NCc1ccc2c(c1)N=CC2=[N+]([O-])O; 70; 69; <1
NCc1ccc2c([N+](=O)[O-])c[nH]c2c1: NCc1ccc2c(c1)N=CC2[N+](=O)[O-]; 66; 64; <1
Nc1c[nH]c2cc(C(=O)O)ccc12: N=C1CNc2cc(C(=O)O)ccc21; 38; 40; <1
Nc1c[nH]c2cc(C(=O)O)ccc12: NC1=CN=C2C=C(C(=O)O)C=CC12; 155; 156; <1
Nc1c[nH]c2cc(C(=O)O)ccc12: N=C1C=NC2=CC(C(=O)O)C=CC12; 183; 184; <1
Nc1c[nH]c2cc(C(=O)O)ccc12: NC1=c2ccc(C(=O)O)cc2=NC1; 88; 89; <1
Nc1c[nH]c2cc(C=O)ccc12: N=C1CNc2cc(C=O)ccc21; 38; 40; <1
Nc1c[nH]c2cc(C=O)ccc12: N=C1CN=C2C=C(C=O)C=CC12; 151; 153; <1
Nc1c[nH]c2cc(C=O)ccc12: N=C1C=NC2=CC(=CO)C=CC12; 177; 179; <1
Nc1c[nH]c2cc(C=O)ccc12: NC1=c2ccc(C=O)cc2=NC1; 85; 86; <1
Nc1c[nH]c2cc(S)ccc12: N=C1C=NC2=C1CC=C(S)C2; 149; 151; <1
Nc1c[nH]c2cc(S)ccc12: NC1=C2C=CC(=S)CC2=NC1; 96; 100; <1
Nc1c[nH]c2cc(S)ccc12: Nc1c[nH]c2c1C=CC(=S)C2; 78; 80; <1
Nc1c[nH]c2cc(S)ccc12: N=C1C=NC2=CC(=S)CCC12; 126; 132; <1
Nc1ccc2c(C(=O)O)c[nH]c2c1: Nc1ccc2c(c1)N=CC2=C(O)O; 120; 119; <1
Nc1ccc2c(C(=O)O)c[nH]c2c1: Nc1ccc2c(c1)N=CC2C(=O)O; 67; 67; <1
Nc1ccc2c(C=O)c[nH]c2c1: Nc1ccc2c(c1)N=CC2=CO; 63; 63; <1
Nc1ccc2c(C=O)c[nH]c2c1: Nc1ccc2c(c1)N=CC2C=O; 66; 64; <1